Bond lengths and angles, computed (gas phase, atoms numbered as in the SMILES, hydrogens last)

COC(=N)CC(=O)O:

{"bond": "C1-O2", "length_angstrom": 1.428}
{"bond": "O2-C3", "length_angstrom": 1.349}
{"bond": "C3=N4", "length_angstrom": 1.263}
{"bond": "C3-C5", "length_angstrom": 1.507}
{"bond": "C5-C6", "length_angstrom": 1.503}
{"bond": "C6=O7", "length_angstrom": 1.203}
{"bond": "C6-O8", "length_angstrom": 1.346}

{"angle": "C1-O2-C3", "value_degrees": 114.9}
{"angle": "O2-C3-N4", "value_degrees": 121.9}
{"angle": "O2-C3-C5", "value_degrees": 107.8}
{"angle": "N4-C3-C5", "value_degrees": 130.3}
{"angle": "C3-C5-C6", "value_degrees": 117.0}
{"angle": "C5-C6-O7", "value_degrees": 127.7}
{"angle": "C5-C6-O8", "value_degrees": 110.0}
{"angle": "O7-C6-O8", "value_degrees": 122.3}

COC(=N)CC(C)C:

{"bond": "C1-O2", "length_angstrom": 1.426}
{"bond": "O2-C3", "length_angstrom": 1.346}
{"bond": "C3=N4", "length_angstrom": 1.271}
{"bond": "C3-C5", "length_angstrom": 1.501}
{"bond": "C5-C6", "length_angstrom": 1.532}
{"bond": "C6-C7", "length_angstrom": 1.523}
{"bond": "C6-C8", "length_angstrom": 1.522}

{"angle": "C1-O2-C3", "value_degrees": 115.3}
{"angle": "O2-C3-N4", "value_degrees": 120.7}
{"angle": "O2-C3-C5", "value_degrees": 110.7}
{"angle": "N4-C3-C5", "value_degrees": 128.6}
{"angle": "C3-C5-C6", "value_degrees": 112.9}
{"angle": "C5-C6-C7", "value_degrees": 111.1}
{"angle": "C5-C6-C8", "value_degrees": 109.9}
{"angle": "C7-C6-C8", "value_degrees": 110.9}

COC(=N)CC1CCC1:

{"bond": "C1-O2", "length_angstrom": 1.427}
{"bond": "O2-C3", "length_angstrom": 1.345}
{"bond": "C3=N4", "length_angstrom": 1.271}
{"bond": "C3-C5", "length_angstrom": 1.501}
{"bond": "C5-C6", "length_angstrom": 1.525}
{"bond": "C6-C7", "length_angstrom": 1.549}
{"bond": "C7-C8", "length_angstrom": 1.546}
{"bond": "C8-C9", "length_angstrom": 1.546}
{"bond": "C9-C6", "length_angstrom": 1.548}

{"angle": "C1-O2-C3", "value_degrees": 115.4}
{"angle": "O2-C3-N4", "value_degrees": 120.8}
{"angle": "O2-C3-C5", "value_degrees": 110.8}
{"angle": "N4-C3-C5", "value_degrees": 128.4}
{"angle": "C3-C5-C6", "value_degrees": 111.9}
{"angle": "C5-C6-C7", "value_degrees": 113.1}
{"angle": "C5-C6-C9", "value_degrees": 112.3}
{"angle": "C7-C6-C9", "value_degrees": 88.4}
{"angle": "C6-C7-C8", "value_degrees": 88.9}
{"angle": "C7-C8-C9", "value_degrees": 88.5}
{"angle": "C8-C9-C6", "value_degrees": 88.9}